One bond to hydrogen stretched or pressed: calculated positions (Å) and forces (eV/Å, ±0.009); atoms in the order of the SMILES, hydrogens last

molecule,bond,relaxed length (Å),length (Å),"force on H, away from its neighbour (eV/Å)",energy above the relaxed shape (eV)
CC(=O)OCC[C@@H](Br)S(C)(=O)=O,C10–H22,1.08,1.19,-2.75,0.16
COC(=O)[C@@H]1C[C@H]1/C=C/CCO,O12–H26,0.96,1.25,-5.63,1.13

**CC(=O)OCC[C@@H](Br)S(C)(=O)=O**

23
positions, forces
C 2.77 2.05 1.73 0.03 0.00 0.04
C 2.81 0.77 0.97 0.02 -0.03 -0.03
O 3.80 0.22 0.55 -0.03 0.02 0.02
O 1.57 0.27 0.78 0.02 0.00 0.00
C 1.51 -0.97 0.06 -0.01 -0.02 0.03
C 0.06 -1.39 0.01 0.00 0.03 -0.02
C -0.82 -0.36 -0.67 -0.01 -0.02 -0.01
Br -0.36 -0.12 -2.53 0.03 0.00 0.00
S -2.54 -0.89 -0.50 0.02 0.00 -0.10
C -3.48 0.33 -1.36 0.43 -0.17 -2.46
O -2.70 -2.14 -1.16 0.01 -0.02 0.02
O -2.82 -0.76 0.90 -0.01 0.01 -0.01
H 2.21 2.80 1.17 -0.01 0.01 -0.01
H 3.78 2.40 1.90 -0.02 0.00 -0.01
H 2.26 1.90 2.68 0.01 0.01 -0.02
H 2.11 -1.71 0.59 0.00 0.00 -0.01
H 1.93 -0.82 -0.93 0.01 0.00 0.00
H -0.02 -2.34 -0.52 0.00 -0.01 0.00
H -0.31 -1.53 1.03 0.00 0.00 0.01
H -0.74 0.62 -0.20 0.00 0.00 0.00
H -3.24 1.32 -0.96 0.02 0.01 -0.07
H -3.26 0.26 -2.53 -0.50 0.17 2.70
H -4.51 0.08 -1.14 0.00 0.00 -0.08

**COC(=O)[C@@H]1C[C@H]1/C=C/CCO**

26
positions, forces
C 3.98 -0.70 -3.01 0.04 0.00 -0.02
O 3.17 -0.07 -2.02 -0.01 0.02 0.02
C 2.38 -0.92 -1.34 0.00 -0.03 -0.01
O 2.34 -2.11 -1.54 -0.01 0.01 0.01
C 1.56 -0.21 -0.34 0.00 0.01 -0.01
C 1.17 -0.98 0.91 0.00 0.03 0.01
C 0.14 -0.72 -0.13 0.01 -0.04 -0.01
C -0.95 0.27 0.06 -0.02 -0.02 -0.01
C -1.37 0.72 1.24 -0.04 0.02 0.04
C -2.49 1.71 1.41 0.02 0.05 -0.01
C -3.74 1.04 1.96 0.33 -0.35 -0.09
O -4.25 0.07 1.07 3.81 -3.32 -1.48
H 4.65 -1.42 -2.55 -0.01 0.00 0.00
H 3.36 -1.20 -3.75 -0.01 0.00 0.00
H 4.55 0.11 -3.47 -0.01 -0.01 0.01
H 1.72 0.85 -0.25 0.00 -0.01 0.00
H 1.56 -1.98 0.98 0.01 -0.01 0.00
H 1.14 -0.41 1.82 0.00 -0.01 0.00
H -0.10 -1.56 -0.77 0.01 0.02 0.00
H -1.40 0.66 -0.84 0.00 0.00 -0.01
H -0.93 0.33 2.15 0.00 0.00 0.01
H -2.73 2.17 0.45 0.00 -0.01 0.00
H -2.18 2.50 2.10 0.03 0.02 0.02
H -3.52 0.58 2.94 0.01 0.02 0.02
H -4.53 1.77 2.11 -0.08 0.01 -0.08
H -3.31 -0.68 0.74 -4.06 3.58 1.59